**Geometry of COC(=O)c1csnn1, C4H4N2O2S, calculated (gas phase, Å, at the energy minimum)**

Rotational constants (GHz): 4.377, 0.821, 0.694

13
COC(=O)c1csnn1
S -0.35 0.61 -3.52
C -0.14 -0.37 0.27
H 0.91 -1.09 2.54
O -0.67 -1.43 0.49
C -0.62 -0.39 -2.20
N 0.50 1.43 -1.35
C 0.40 -0.14 2.51
H 0.91 0.59 3.13
H -0.63 -0.27 2.83
O 0.44 0.40 1.18
N 0.45 1.78 -2.58
C -0.09 0.22 -1.09
H -1.12 -1.34 -2.23